Calculated tautomers (gas phase, 298.15 K, machine-learned potential, ±1.9 kJ/mol):

{"tautomer_a": "CN(CO)C(=O)CC(F)F", "tautomer_b": "CN(CO)C(O)=CC(F)F", "delta_h_a_to_b_kj_per_mol": 91, "delta_g_a_to_b_kj_per_mol": 94}